Reaction enthalpies from bond strengths (calculated, isolated molecules, 298.15 K, bond dissociation enthalpies in kJ/mol, ±2 kJ/mol):

C#CC(C)(N)C#N + Cl (hydrogen chloride) -> C#CC(N)(C#N)CCl + [H][H] (hydrogen): ΔH 75.0 kJ/mol
  broken: C-H in C#CC(C)(N)C#N 437.4, Cl-H in Cl (hydrogen chloride) 431.1
  formed: C-Cl in C#CC(N)(C#N)CCl 358.1, H-H in [H][H] (hydrogen) 435.4

C#CC(N)(C#N)CC + S (hydrogen sulfide) -> CS (methanethiol) + C#CC(C)(N)C#N: ΔH 22.6 kJ/mol
  broken: C-C in C#CC(N)(C#N)CC 390.6, S-H in S (hydrogen sulfide) 380.5
  formed: C-S in CS (methanethiol) 311.1, C-H in C#CC(C)(N)C#N 437.4

C#CC(N)(C#N)Cc1ccncc1 + CCl (chloromethane) -> C#CC(C)(N)C#N + ClCc1ccncc1: ΔH 3.4 kJ/mol
  broken: C-C in C#CC(N)(C#N)Cc1ccncc1 227.6, C-Cl in CCl (chloromethane) 349.7
  formed: C-C in C#CC(C)(N)C#N 274.7, C-Cl in ClCc1ccncc1 299.2

C#CCC(N)(C#N)C1CC1 + CCl (chloromethane) -> CC#CCC(N)(C#N)C1CC1 + Cl (hydrogen chloride): ΔH -51.1 kJ/mol
  broken: C-H in C#CCC(N)(C#N)C1CC1 559.0, C-Cl in CCl (chloromethane) 349.7
  formed: C-C in CC#CCC(N)(C#N)C1CC1 528.7, H-Cl in Cl (hydrogen chloride) 431.1